# Computed conformers (isolated molecules, atoms numbered as in the SMILES, hydrogens last, ±0.1 kcal/mol)

## C[C@@]12[C@H](CCN1CN)NC[C@@H]2Br

conformer: shape | energy above the lowest (kcal/mol)
1: C5-N6-C7-N8 -168°; N6-C7-N8-H23 52° | 0.00
2: C5-N6-C7-N8 -71°; N6-C7-N8-H23 -51° | 0.43
3: C5-N6-C7-N8 52°; N6-C7-N8-H23 90° | 1.88
4: C5-N6-C7-N8 52°; N6-C7-N8-H23 89° | 1.90
5: C5-N6-C7-N8 53°; N6-C7-N8-H23 -65° | 2.31

## C[C@@]12C[C@@H](Br)O[C@@H]1O2

1: differs in other angles | 0.00
2: differs in other angles | 0.16

## C[C@@]12C[C@@H](C(=O)O)C[C@@H]1NCC[C@@H]2Cl

1: C3-C4-C5-O6 102°; C4-C5-O7-H21 177°; C1 on C2 equatorial; C3 on C2 axial; C8 on C9 equatorial; Cl14 on C13 equatorial | 0.00
2: C3-C4-C5-O6 14°; C4-C5-O7-H21 -177°; C1 on C2 equatorial; C3 on C2 axial; C8 on C9 equatorial; Cl14 on C13 equatorial | 0.56
3: C3-C4-C5-O6 -123°; C4-C5-O7-H21 -180°; C1 on C2 equatorial; C3 on C2 axial; C8 on C9 equatorial; Cl14 on C13 equatorial | 1.38
4: C3-C4-C5-O6 19°; C4-C5-O7-H21 -177°; C1 on C2 equatorial; C3 on C2 axial; C8 on C9 equatorial; Cl14 on C13 equatorial | 2.06
5: C3-C4-C5-O6 109°; C4-C5-O7-H21 0°; C1 on C2 equatorial; C3 on C2 axial; C8 on C9 equatorial; Cl14 on C13 equatorial | 4.42

## C[C@@]12C[C@@H](C=O)SCC[C@@H]1CC[C@@H]2/C=N/c1ncco1

1: C3-C4-C5-O6 -14°; C12-C13-C14-N15 132°; C14-N15-C16-N17 -19° | 0.00
2: C3-C4-C5-O6 137°; C12-C13-C14-N15 137°; C14-N15-C16-N17 -19° | 0.14
3: C3-C4-C5-O6 130°; C12-C13-C14-N15 137°; C14-N15-C16-N17 -21° | 0.77
4: C3-C4-C5-O6 -16°; C12-C13-C14-N15 -16°; C14-N15-C16-N17 -11° | 1.22

## C[C@@]12C[C@H](C=O)SCC[C@@H]1CC[C@H]2/C=N/c1ncco1

1: C3-C4-C5-O6 -21°; C12-C13-C14-N15 -138°; C14-N15-C16-N17 12° | 0.00
2: C3-C4-C5-O6 -19°; C12-C13-C14-N15 4°; C14-N15-C16-N17 -21° | 0.32
3: C3-C4-C5-O6 -20°; C12-C13-C14-N15 135°; C14-N15-C16-N17 -8° | 1.73
4: C3-C4-C5-O6 6°; C12-C13-C14-N15 -136°; C14-N15-C16-N17 15° | 2.58
5: C3-C4-C5-O6 5°; C12-C13-C14-N15 3°; C14-N15-C16-N17 3° | 2.79

## C[C@@]12C[C@H](C=O)SCC[C@@H]1CC[C@H]2/C=N\c1ncco1

1: C3-C4-C5-O6 -17°; C12-C13-C14-N15 -146°; C14-N15-C16-N17 48° | 0.00
2: C3-C4-C5-O6 -19°; C12-C13-C14-N15 -104°; C14-N15-C16-N17 37° | 0.41
3: C3-C4-C5-O6 -21°; C12-C13-C14-N15 -138°; C14-N15-C16-N17 -42° | 1.24
4: C3-C4-C5-O6 114°; C12-C13-C14-N15 -131°; C14-N15-C16-N17 -43° | 3.50